Reaction energies (calculated, gas phase, 298.15 K, machine-learned potential, ±0.9 kcal/mol)

reaction,type,heat of reaction (kcal/mol)
Cn1ccc(N(CC(=O)O)C(CO)[N+](=O)[O-])n1 → Cn1ccc(N(CC(=O)O)C(C=O)[N+](=O)[O-])n1 + hydrogen ([H][H]),loss of hydrogen from the alcohol,24.1
Cn1ccc(N(CC(=O)O)C(CO)[N+](=O)[O-])n1 + nitric acid (O[N+](=O)[O-]) → Cn1cc([N+](=O)[O-])c(N(CC(=O)O)C(CO)[N+](=O)[O-])n1 + water (O),nitration of the aromatic ring with nitric acid,-23.8
Cn1ccc(O)n1 + nitric acid (O[N+](=O)[O-]) → Cn1nc(O)cc1[N+](=O)[O-] + water (O),nitration of the aromatic ring with nitric acid,-25.0